Distorted molecules: calculated positions (nm) and forces (kJ/mol/nm, ±9); atoms in the order of the SMILES, hydrogens last

## C[S@@](=O)/C=C/C=C\C=C/N

Energy above the relaxed shape: 871.8 kJ/mol

C1: at (-0.2519, 0.1859, 0.2965); force (-8644, -3135, -9995)
S2: at (-0.2074, -0.0005, 0.2575); force (1477, 2124, 5794)
O3: at (-0.2945, -0.0424, 0.1558); force (-1969, -1205, -4169)
C4: at (-0.0369, 0.0272, 0.2141); force (-8138, -1740, -2207)
C5: at (0.0001, -0.0127, 0.0975); force (-19214, -3269, 649)
C6: at (0.1057, 0.0109, 0.0562); force (8214, -3865, -19146)
C7: at (0.1604, -0.0344, -0.0803); force (-3626, 2, 2826)
C8: at (0.0706, -0.0950, -0.1755); force (3553, 1065, -2604)
C9: at (0.1014, -0.1166, -0.3102); force (1888, -883, 985)
N10: at (0.2380, -0.1201, -0.3566); force (460, 2525, 4940)
H11: at (-0.2570, 0.2183, 0.1843); force (1602, 476, 2119)
H12: at (-0.3732, 0.2017, 0.3063); force (2871, -1045, 837)
H13: at (-0.1979, 0.1993, 0.3700); force (5286, 2758, 6500)
H14: at (0.0208, 0.0545, 0.2809); force (5077, 2639, 6358)
H15: at (-0.1082, -0.0348, 0.0189); force (3309, 120, 2144)
H16: at (0.1756, 0.0370, 0.0977); force (12051, 5102, 8380)
H17: at (0.2649, -0.0430, -0.0893); force (1044, 491, -308)
H18: at (-0.0227, -0.1179, -0.1461); force (-3046, -424, 836)
H19: at (0.0358, -0.1664, -0.3823); force (-74, 370, 531)
H20: at (0.3063, -0.0447, -0.3101); force (-2187, -2239, -1106)
H21: at (0.2527, -0.1143, -0.4498); force (64, 131, -3367)

Bond to hydrogen, length, relaxed length, force on H away from its neighbour:
C1–H11 0.1169 0.1088 -1972
C1–H12 0.1227 0.1088 -2906
C1–H13 0.0922 0.1088 8680
C4–H14 0.0924 0.1083 8547
C5–H15 0.1356 0.1083 -3904
C6–H16 0.0854 0.1083 15499
C7–H17 0.1052 0.1084 1023
C8–H18 0.1005 0.1079 3170
C9–H19 0.1095 0.1082 -474
N10–H20 0.1119 0.1005 -3304
N10–H21 0.0945 0.1004 3338

## COC(=O)N1CC1

Energy above the relaxed shape: 97.5 kJ/mol

C1: at (0.1704, -0.1058, 0.1685); force (-420, -1281, -4367)
O2: at (0.0341, -0.0694, 0.1321); force (1158, -589, 1805)
C3: at (0.0237, -0.0128, 0.0179); force (1406, 1595, -3596)
O4: at (0.1199, 0.0088, -0.0625); force (-3005, -651, 2430)
N5: at (-0.1165, 0.0239, -0.0025); force (2330, -237, 454)
C6: at (-0.1206, 0.1431, -0.0912); force (-4792, 2779, 2402)
C7: at (-0.1493, 0.0165, -0.1437); force (953, -2714, -2881)
H8: at (0.2380, -0.0262, 0.1700); force (594, 1480, -188)
H9: at (0.2072, -0.1813, 0.0902); force (-449, 1075, 1158)
H10: at (0.1655, -0.1492, 0.2584); force (-417, -1528, 3137)
H11: at (-0.2154, 0.2106, -0.0578); force (2424, -1421, -953)
H12: at (-0.0349, 0.1950, -0.1126); force (1918, 834, -460)
H13: at (-0.0711, -0.0273, -0.2165); force (-1265, 595, 1378)
H14: at (-0.2491, -0.0186, -0.1575); force (-435, 63, -318)

Bond to hydrogen, length, relaxed length, force on H away from its neighbour:
C1–H8 0.1044 0.1087 1510
C1–H9 0.1148 0.1087 -1640
C1–H10 0.0999 0.1083 3506
C6–H11 0.1211 0.1079 -2953
C6–H12 0.1025 0.1080 2123
C7–H13 0.1155 0.1079 -1951
C7–H14 0.1067 0.1079 427

## C=C(/C=C\C1CCC1)C(=O)OC

Energy above the relaxed shape: 585.1 kJ/mol

C1: at (0.0848, 0.1405, 0.0837); force (-2340, 373, -334)
C2: at (0.1316, 0.0212, 0.0411); force (-246, -660, 1483)
C3: at (0.0712, -0.1111, 0.0705); force (-984, -943, 2)
C4: at (-0.0616, -0.1360, 0.0505); force (-356, -3050, 840)
C5: at (-0.1727, -0.0571, -0.0038); force (4273, 5746, -338)
C6: at (-0.2761, 0.0252, 0.0806); force (4627, -4152, 8841)
C7: at (-0.3672, -0.0047, -0.0093); force (-10262, -2394, -9015)
C8: at (-0.2794, -0.1036, -0.0914); force (-1983, -4519, 4864)
C9: at (0.2654, 0.0133, -0.0079); force (7848, -4412, -2210)
O10: at (0.3454, -0.1038, -0.0299); force (-5197, 5684, 1277)
O11: at (0.3355, 0.1285, -0.0327); force (-3176, -1382, 104)
C12: at (0.4574, 0.1125, -0.1020); force (164, 4491, 1698)
H13: at (-0.0225, 0.1543, 0.1211); force (1775, -571, -198)
H14: at (0.1342, 0.2338, 0.0628); force (398, -55, -25)
H15: at (0.1377, -0.1974, 0.1078); force (-963, 1673, -740)
H16: at (-0.1034, -0.2436, 0.0725); force (1223, 1722, -146)
H17: at (-0.1259, 0.0408, -0.0385); force (172, -1254, -1141)
H18: at (-0.2610, 0.1199, 0.1293); force (239, 203, -69)
H19: at (-0.2836, -0.0656, 0.1615); force (-374, 2437, -448)
H20: at (-0.4950, -0.0492, 0.0014); force (3587, 1356, 481)
H21: at (-0.3860, 0.0688, -0.0868); force (-137, 934, 217)
H22: at (-0.2699, -0.1129, -0.1925); force (74, 242, -2522)
H23: at (-0.3027, -0.2193, -0.0471); force (379, 2602, -1271)
H24: at (0.5203, 0.0671, -0.0343); force (1822, -711, 1297)
H25: at (0.4821, 0.2262, -0.1140); force (148, -2282, -350)
H26: at (0.4600, 0.0539, -0.1857); force (-710, -1077, -2297)

Bond to hydrogen, length, relaxed length, force on H away from its neighbour:
C1–H13 0.1145 0.1080 -1797
C1–H14 0.1076 0.1080 140
C3–H15 0.1152 0.1082 -2050
C4–H16 0.1175 0.1086 -2039
C5–H17 0.1139 0.1090 -659
C6–H18 0.1076 0.1089 181
C6–H19 0.1218 0.1090 -2091
C7–H20 0.1357 0.1087 -3784
C7–H21 0.1085 0.1089 502
C8–H22 0.1020 0.1088 2485
C8–H23 0.1261 0.1091 -2905
C12–H24 0.1030 0.1086 2279
C12–H25 0.1170 0.1083 -2151
C12–H26 0.1022 0.1088 2480

## NC(=O)[C@@H]1C(=O)N[C@@H]1CF

Energy above the relaxed shape: 643.6 kJ/mol

N1: at (-0.1837, 0.1270, -0.0911); force (-9841, -5531, 2335)
C2: at (-0.0706, 0.0881, -0.1085); force (11852, 3084, -1474)
O3: at (0.0255, 0.1944, -0.1362); force (-3863, -5555, 1010)
C4: at (-0.0159, -0.0702, -0.0739); force (395, 7828, -5827)
C5: at (-0.0974, -0.1217, 0.0261); force (3093, -4286, 4168)
O6: at (-0.2079, -0.1544, 0.0498); force (-2423, 198, -244)
N7: at (0.0273, -0.1491, 0.1024); force (-2603, 476, -17)
C8: at (0.1054, -0.0538, 0.0147); force (-537, -4348, 926)
C9: at (0.1486, 0.0667, 0.0873); force (7563, -8302, -4110)
F10: at (0.2497, 0.0224, 0.1772); force (-538, -884, 1426)
H11: at (-0.2260, 0.2108, -0.1122); force (-363, 2192, -546)
H12: at (-0.2672, 0.0306, -0.0686); force (2893, 3672, -643)
H13: at (0.0006, -0.0950, -0.1833); force (-352, -821, 1594)
H14: at (0.0468, -0.2072, 0.1851); force (-37, 882, -481)
H15: at (0.1831, -0.1224, -0.0229); force (580, 1408, -49)
H16: at (0.0955, 0.1236, 0.1305); force (-7529, 6909, 5357)
H17: at (0.2172, 0.1080, 0.0298); force (1712, 3077, -3422)

Bond to hydrogen, length, relaxed length, force on H away from its neighbour:
N1–H11 0.0962 0.1004 2189
N1–H12 0.1295 0.1007 -4710
C4–H13 0.1134 0.1088 -1410
N7–H14 0.1029 0.1006 -891
C8–H15 0.1103 0.1088 -451
C9–H16 0.0890 0.1089 11508
C9–H17 0.0986 0.1086 4476